Conformers (computed, isolated molecules, atoms numbered as in the SMILES, hydrogens last, ±0.1 kcal/mol):

**FC(F)(F)OCCc1cccs1**

{"conformer": "1", "shape": "F1-C2-O5-C6 -61°; C2-O5-C6-C7 177°; O5-C6-C7-C8 180°; C6-C7-C8-C9 99°", "delta_e_kcal_per_mol": 0.00}
{"conformer": "2", "shape": "F1-C2-O5-C6 58°; C2-O5-C6-C7 172°; O5-C6-C7-C8 -67°; C6-C7-C8-C9 85°", "delta_e_kcal_per_mol": 0.28}
{"conformer": "3", "shape": "F1-C2-O5-C6 65°; C2-O5-C6-C7 103°; O5-C6-C7-C8 177°; C6-C7-C8-C9 99°", "delta_e_kcal_per_mol": 0.54}
{"conformer": "4", "shape": "F1-C2-O5-C6 -63°; C2-O5-C6-C7 -98°; O5-C6-C7-C8 -59°; C6-C7-C8-C9 103°", "delta_e_kcal_per_mol": 1.09}
{"conformer": "5", "shape": "F1-C2-O5-C6 -65°; C2-O5-C6-C7 -102°; O5-C6-C7-C8 -63°; C6-C7-C8-C9 83°", "delta_e_kcal_per_mol": 1.14}

**FC(F)(F)c1ccc(CCC2CCC2)cc1**

{"conformer": "1", "shape": "F1-C2-C5-C6 30°; C7-C8-C9-C10 105°; C8-C9-C10-C11 -64°; C9-C10-C11-C12 -171°", "delta_e_kcal_per_mol": 0.00}
{"conformer": "2", "shape": "F1-C2-C5-C6 152°; C7-C8-C9-C10 88°; C8-C9-C10-C11 180°; C9-C10-C11-C12 -173°", "delta_e_kcal_per_mol": 0.26}
{"conformer": "3", "shape": "F1-C2-C5-C6 -152°; C7-C8-C9-C10 70°; C8-C9-C10-C11 64°; C9-C10-C11-C12 179°", "delta_e_kcal_per_mol": 0.41}
{"conformer": "4", "shape": "F1-C2-C5-C6 30°; C7-C8-C9-C10 70°; C8-C9-C10-C11 64°; C9-C10-C11-C12 -76°", "delta_e_kcal_per_mol": 0.43}
{"conformer": "5", "shape": "F1-C2-C5-C6 32°; C7-C8-C9-C10 74°; C8-C9-C10-C11 64°; C9-C10-C11-C12 73°", "delta_e_kcal_per_mol": 0.94}

**FC(F)(F)c1ccc(CCCCl)cc1**

{"conformer": "1", "shape": "F1-C2-C5-C6 30°; C7-C8-C9-C10 77°; C8-C9-C10-C11 59°; C9-C10-C11-Cl12 63°", "delta_e_kcal_per_mol": 0.00}
{"conformer": "2", "shape": "F1-C2-C5-C6 151°; C7-C8-C9-C10 86°; C8-C9-C10-C11 178°; C9-C10-C11-Cl12 64°", "delta_e_kcal_per_mol": 0.90}
{"conformer": "3", "shape": "F1-C2-C5-C6 -31°; C7-C8-C9-C10 108°; C8-C9-C10-C11 -62°; C9-C10-C11-Cl12 -179°", "delta_e_kcal_per_mol": 1.30}
{"conformer": "4", "shape": "F1-C2-C5-C6 30°; C7-C8-C9-C10 70°; C8-C9-C10-C11 62°; C9-C10-C11-Cl12 179°", "delta_e_kcal_per_mol": 1.32}
{"conformer": "5", "shape": "F1-C2-C5-C6 -152°; C7-C8-C9-C10 89°; C8-C9-C10-C11 -180°; C9-C10-C11-Cl12 -180°", "delta_e_kcal_per_mol": 1.45}

**FC(F)(F)c1ccc(CCc2ccccc2)cc1**

{"conformer": "1", "shape": "F1-C2-C5-C6 88°; C7-C8-C9-C10 93°; C8-C9-C10-C11 -62°; C9-C10-C11-C12 -81°", "delta_e_kcal_per_mol": 0.00}
{"conformer": "2", "shape": "F1-C2-C5-C6 84°; C7-C8-C9-C10 85°; C8-C9-C10-C11 63°; C9-C10-C11-C12 -95°", "delta_e_kcal_per_mol": 0.01}
{"conformer": "3", "shape": "F1-C2-C5-C6 9°; C7-C8-C9-C10 -97°; C8-C9-C10-C11 57°; C9-C10-C11-C12 78°", "delta_e_kcal_per_mol": 0.13}
{"conformer": "4", "shape": "F1-C2-C5-C6 31°; C7-C8-C9-C10 89°; C8-C9-C10-C11 180°; C9-C10-C11-C12 89°", "delta_e_kcal_per_mol": 0.87}

**FC(F)(F)c1ccc(CCc2cccs2)cc1**

{"conformer": "1", "shape": "F1-C2-C5-C6 93°; C7-C8-C9-C10 91°; C8-C9-C10-C11 -61°; C9-C10-C11-C12 101°", "delta_e_kcal_per_mol": 0.00}
{"conformer": "2", "shape": "F1-C2-C5-C6 153°; C7-C8-C9-C10 91°; C8-C9-C10-C11 -60°; C9-C10-C11-C12 100°", "delta_e_kcal_per_mol": 0.01}
{"conformer": "3", "shape": "F1-C2-C5-C6 72°; C7-C8-C9-C10 97°; C8-C9-C10-C11 -58°; C9-C10-C11-C12 -78°", "delta_e_kcal_per_mol": 0.52}
{"conformer": "4", "shape": "F1-C2-C5-C6 114°; C7-C8-C9-C10 -99°; C8-C9-C10-C11 57°; C9-C10-C11-C12 78°", "delta_e_kcal_per_mol": 0.58}
{"conformer": "5", "shape": "F1-C2-C5-C6 140°; C7-C8-C9-C10 -90°; C8-C9-C10-C11 -180°; C9-C10-C11-C12 106°", "delta_e_kcal_per_mol": 1.04}

**FC(F)CC[C@@H]1CO1**

{"conformer": "1", "shape": "F1-C2-C4-C5 178°; C2-C4-C5-C6 -70°; C4-C5-C6-C7 144°", "delta_e_kcal_per_mol": 0.00}
{"conformer": "2", "shape": "F1-C2-C4-C5 -59°; C2-C4-C5-C6 179°; C4-C5-C6-C7 141°", "delta_e_kcal_per_mol": 0.18}
{"conformer": "3", "shape": "F1-C2-C4-C5 174°; C2-C4-C5-C6 57°; C4-C5-C6-C7 133°", "delta_e_kcal_per_mol": 0.67}
{"conformer": "4", "shape": "F1-C2-C4-C5 178°; C2-C4-C5-C6 64°; C4-C5-C6-C7 -97°", "delta_e_kcal_per_mol": 0.86}
{"conformer": "5", "shape": "F1-C2-C4-C5 -177°; C2-C4-C5-C6 -179°; C4-C5-C6-C7 -91°", "delta_e_kcal_per_mol": 0.93}